# Isomers of C11H20N2, calculated (gas phase, 298.15 K, ±1 kJ/mol)

isomer                        relative enthalpy (kJ/mol)
CC(C)[C@@H]1NCCC[C@H]1CCC#N   0.0
CC(C)[C@@H]1NCCC[C@@H]1CCC#N  3.2